Bond lengths and angles of C[S@@](=O)[P@@H]Cc1ccccc1 (computed, isolated molecules, atoms numbered as in the SMILES, hydrogens last)

{"bond": "C1-S2", "length_angstrom": 1.803}
{"bond": "S2=O3", "length_angstrom": 1.489}
{"bond": "S2-P4", "length_angstrom": 2.184}
{"bond": "P4-C5", "length_angstrom": 1.854}
{"bond": "C5-C6", "length_angstrom": 1.502}
{"bond": "C6:C7", "length_angstrom": 1.395}
{"bond": "C7:C8", "length_angstrom": 1.391}
{"bond": "C8:C9", "length_angstrom": 1.390}
{"bond": "C9:C10", "length_angstrom": 1.391}
{"bond": "C10:C11", "length_angstrom": 1.389}
{"bond": "C11:C6", "length_angstrom": 1.396}

{"angle": "C1-S2-O3", "value_degrees": 107.1}
{"angle": "C1-S2-P4", "value_degrees": 94.3}
{"angle": "O3-S2-P4", "value_degrees": 109.1}
{"angle": "S2-P4-C5", "value_degrees": 94.6}
{"angle": "P4-C5-C6", "value_degrees": 110.9}
{"angle": "C5-C6-C7", "value_degrees": 120.3}
{"angle": "C5-C6-C11", "value_degrees": 120.7}
{"angle": "C7-C6-C11", "value_degrees": 119.0}
{"angle": "C6-C7-C8", "value_degrees": 120.4}
{"angle": "C7-C8-C9", "value_degrees": 120.3}
{"angle": "C8-C9-C10", "value_degrees": 119.7}
{"angle": "C9-C10-C11", "value_degrees": 120.0}
{"angle": "C10-C11-C6", "value_degrees": 120.6}